Calculated bonds broken and formed (isolated molecules, 298.15 K, bond dissociation enthalpies in kcal/mol, machine-learned potential, ±0.6 kcal/mol)

O=[N+]([O-])c1ccc(C2CC2)nc1 + bromine, BrBr -> O=[N+]([O-])c1ccc(Br)nc1 + bromocyclopropane, BrC1CC1: ΔH 4.0 kcal/mol
  broken: C-C in O=[N+]([O-])c1ccc(C2CC2)nc1 113.0, Br-Br in bromine, BrBr 46.0
  formed: C-Br in O=[N+]([O-])c1ccc(Br)nc1 77.5, C-Br in bromocyclopropane, BrC1CC1 77.5